A relaxed molecule, calculated positions (Å). Atoms in the order of the SMILES, hydrogens last

{"atoms": ["N", "C", "C", "C", "C", "C", "C", "O", "C", "S", "C", "B", "O", "O", "C", "C", "H", "H", "H", "H", "H", "H", "H", "H", "H", "H"],
 "positions": [[4.78, 3.943, 0.116], [3.787, 3.378, -0.076], [2.558, 2.676, -0.312], [2.563, 1.503, -1.07], [1.374, 0.829, -1.294], [0.178, 1.306, -0.758], [-1.107, 0.577, -1.025], [-0.982, -0.829, -0.746], [-1.074, -1.242, 0.517], [-1.351, -0.267, 1.806], [-0.933, -2.723, 0.6], [-2.281, -3.482, 1.027], [-2.581, -4.709, 0.524], [-3.143, -2.967, 1.928], [0.183, 2.473, 0.0], [1.365, 3.165, 0.221], [3.493, 1.136, -1.479], [1.372, -0.08, -1.881], [-1.922, 0.991, -0.435], [-1.361, 0.606, -2.083], [-0.543, -3.101, -0.345], [-0.207, -2.948, 1.385], [-1.949, -5.025, -0.118], [-2.849, -2.107, 2.252], [-0.741, 2.83, 0.434], [1.373, 4.069, 0.812]]}

Bonds of each atom but hydrogen, with their lengths:
N1: C2 1.159
C2: N1 1.159, C3 1.435
C3: C2 1.435, C4 1.397, C16 1.395
C4: C3 1.397, C5 1.385, H17 1.080
C5: C4 1.385, C6 1.395, H18 1.082
C6: C5 1.395, C7 1.501, C15 1.392
C7: C6 1.501, O8 1.439, H19 1.088, H20 1.088
O8: C7 1.439, C9 1.332
C9: O8 1.332, S10 1.640, C11 1.490
S10: C9 1.640
C11: C9 1.490, B12 1.605, H21 1.090, H22 1.093
B12: C11 1.605, O13 1.360, O14 1.349
O13: B12 1.360, H23 0.955
O14: B12 1.349, H24 0.965
C15: C6 1.392, C16 1.387, H25 1.081
C16: C3 1.395, C15 1.387, H26 1.080

Double bond: C9=S10
Triple bond: N1#C2
Aromatic bonds: C3:C4, C3:C16, C4:C5, C5:C6, C6:C15, C15:C16

SMILES: N#Cc1ccc(COC(=S)CB(O)O)cc1